**Effects of one substituent (computed, isolated molecules, 298.15 K, machine-learned potential, ±2 kJ/mol)**

Bond dissociation enthalpy

substituent      molecule            product                       bond dissociation enthalpy (kJ/mol)
dimethylamino    CN(C)CNCC#N         [CH2]N(C)C + N#CC[NH]         332
mercapto         N#CCNCS             N#CC[NH] + [CH2]S             334
methoxycarbonyl  COC(=O)CNCC#N       [CH2]C(=O)OC + N#CC[NH]       340
carbamoyl        N#CCNCC(N)=O        N#CC[NH] + [CH2]C(N)=O        346
trifluoromethyl  N#CCNCC(F)(F)F      N#CC[NH] + [CH2]C(F)(F)F      360
methoxy          COCNCC#N            [CH2]OC + N#CC[NH]            361
tert-butyl       CC(C)(C)CNCC#N      [CH2]C(C)(C)C + N#CC[NH]      361
chloro           N#CCNCCl            N#CC[NH] + [CH2]Cl            363
benzyl           N#CCNCCc1ccccc1     N#CC[NH] + [CH2]Cc1ccccc1     365
nitro            N#CCNC[N+](=O)[O-]  N#CC[NH] + [CH2][N+](=O)[O-]  366
methylsulfonyl   CS(=O)(=O)CNCC#N    [CH2]S(C)(=O)=O + N#CC[NH]    367
bromo            N#CCNCBr            N#CC[NH] + [CH2]Br            369

substituent  molecule       product                 bond dissociation enthalpy (kJ/mol)
formyl       NCOCC=O        NCO[CH]C=O + [H]        341
acetyl       CC(=O)COCN     CC(=O)[CH]OCN + [H]     343
cyclopropyl  NCOCC1CC1      NCO[CH]C1CC1 + [H]      390
mercapto     NCOCS          NCO[CH]S + [H]          392
benzyl       NCOCCc1ccccc1  NCO[CH]Cc1ccccc1 + [H]  398
isopropyl    CC(C)COCN      CC(C)[CH]OCN + [H]      398
acetamido    CC(=O)NCOCN    CC(=O)N[CH]OCN + [H]    399
hydroxy      NCOCO          NCO[CH]O + [H]          401
H            COCN           [CH2]OCN + [H]          401
methoxy      COCOCN         CO[CH]OCN + [H]         408
acetoxy      CC(=O)OCOCN    CC(=O)O[CH]OCN + [H]    408
fluoro       NCOCF          NCO[CH]F + [H]          413

Hydration of the carbonyl group with O

substituent      molecule                  product                     reaction enthalpy (kJ/mol)
phosphono        O=C(CC(F)(F)F)CP(=O)(O)O  O=P(O)(O)CC(O)(O)CC(F)(F)F  -49
amino            NCC(=O)CC(F)(F)F          NCC(O)(O)CC(F)(F)F          -41
methoxycarbonyl  COC(=O)CC(=O)CC(F)(F)F    COC(=O)CC(O)(O)CC(F)(F)F    -38
hydroperoxy      O=C(COO)CC(F)(F)F         OOCC(O)(O)CC(F)(F)F         -35
fluoro           O=C(CF)CC(F)(F)F          OC(O)(CF)CC(F)(F)F          -34
cyclopropyl      O=C(CC1CC1)CC(F)(F)F      OC(O)(CC1CC1)CC(F)(F)F      -32
methylthio       CSCC(=O)CC(F)(F)F         CSCC(O)(O)CC(F)(F)F         -32
trifluoromethyl  O=C(CC(F)(F)F)CC(F)(F)F   OC(O)(CC(F)(F)F)CC(F)(F)F   -30
benzyl           O=C(CCc1ccccc1)CC(F)(F)F  OC(O)(CCc1ccccc1)CC(F)(F)F  -28
methyl           CCC(=O)CC(F)(F)F          CCC(O)(O)CC(F)(F)F          -24
isopropyl        CC(C)CC(=O)CC(F)(F)F      CC(C)CC(O)(O)CC(F)(F)F      -18
tert-butyl       CC(C)(C)CC(=O)CC(F)(F)F   CC(C)(C)CC(O)(O)CC(F)(F)F   -15